# Conformers, calculated (gas phase, atoms numbered as in the SMILES, hydrogens last, machine-learned potential, ±0.1 kcal/mol)

## C=CC/C(O)=C/C(=O)CC(N)=O

conformer	shape	energy above the lowest (kcal/mol)
1	C1-C2-C3-C4 117°; C2-C3-C4-O5 164°; C3-C4-O5-H18 179°; C4-C6-C7-O8 -1°; C6-C7-C9-C10 123°; hydrogen bond O5-H···O8 1.65 Å; hydrogen bond N11-H···O8 2.06 Å	0.00
2	C1-C2-C3-C4 117°; C2-C3-C4-O5 168°; C3-C4-O5-H18 179°; C4-C6-C7-O8 1°; C6-C7-C9-C10 -126°; hydrogen bond O5-H···O8 1.65 Å; hydrogen bond N11-H···O8 2.05 Å	0.04
3	C1-C2-C3-C4 -113°; C2-C3-C4-O5 70°; C3-C4-O5-H18 -179°; C4-C6-C7-O8 0°; C6-C7-C9-C10 124°; hydrogen bond O5-H···O8 1.65 Å; hydrogen bond N11-H···O8 2.06 Å	0.73
4	C1-C2-C3-C4 5°; C2-C3-C4-O5 76°; C3-C4-O5-H18 -179°; C4-C6-C7-O8 -1°; C6-C7-C9-C10 126°; hydrogen bond O5-H···O8 1.65 Å; hydrogen bond N11-H···O8 2.05 Å	1.06

## C=CC/C(O)=C\C(=O)CC(N)=O

conformer	shape	energy above the lowest (kcal/mol)
1	C1-C2-C3-C4 -106°; C2-C3-C4-O5 39°; C3-C4-O5-H18 -8°; C4-C6-C7-O8 -4°; C6-C7-C9-C10 -125°; hydrogen bond N11-H···O8 2.03 Å	0.00
2	C1-C2-C3-C4 -110°; C2-C3-C4-O5 95°; C3-C4-O5-H18 -176°; C4-C6-C7-O8 6°; C6-C7-C9-C10 -128°; hydrogen bond N11-H···O8 2.03 Å	0.52
3	C1-C2-C3-C4 118°; C2-C3-C4-O5 84°; C3-C4-O5-H18 6°; C4-C6-C7-O8 2°; C6-C7-C9-C10 142°; hydrogen bond N11-H···O8 1.98 Å	2.17

## C=CC/C(O)=C\C(=O)CCC(C)=O

conformer	shape	energy above the lowest (kcal/mol)
1	C1-C2-C3-C4 -108°; C2-C3-C4-O5 43°; C3-C4-O5-H19 -9°; C4-C6-C7-O8 3°; C6-C7-C9-C10 178°	0.00
2	C1-C2-C3-C4 15°; C2-C3-C4-O5 59°; C3-C4-O5-H19 -13°; C4-C6-C7-O8 -3°; C6-C7-C9-C10 -177°	1.22
3	C1-C2-C3-C4 -112°; C2-C3-C4-O5 95°; C3-C4-O5-H19 -177°; C4-C6-C7-O8 6°; C6-C7-C9-C10 -179°	1.77
4	C1-C2-C3-C4 116°; C2-C3-C4-O5 82°; C3-C4-O5-H19 -176°; C4-C6-C7-O8 3°; C6-C7-C9-C10 -180°	1.96

## C=CC/C(O)=C\C(=O)CCN

conformer	shape	energy above the lowest (kcal/mol)
1	C1-C2-C3-C4 108°; C2-C3-C4-O5 -45°; C3-C4-O5-H17 10°; C4-C6-C7-O8 5°; C6-C7-C9-C10 178°	0.00
2	C1-C2-C3-C4 16°; C2-C3-C4-O5 59°; C3-C4-O5-H17 -13°; C4-C6-C7-O8 -2°; C6-C7-C9-C10 -176°	1.29
3	C1-C2-C3-C4 14°; C2-C3-C4-O5 62°; C3-C4-O5-H17 -12°; C4-C6-C7-O8 1°; C6-C7-C9-C10 179°	1.31
4	C1-C2-C3-C4 109°; C2-C3-C4-O5 -46°; C3-C4-O5-H17 10°; C4-C6-C7-O8 5°; C6-C7-C9-C10 -178°	1.75
5	C1-C2-C3-C4 108°; C2-C3-C4-O5 -44°; C3-C4-O5-H17 10°; C4-C6-C7-O8 4°; C6-C7-C9-C10 177°	1.75

## C=CC/C(O)=C/C(=O)Cc1ccc(N)cc1

conformer	shape	energy above the lowest (kcal/mol)
1	C1-C2-C3-C4 118°; C2-C3-C4-O5 167°; C3-C4-O5-H22 179°; C4-C6-C7-O8 0°; C6-C7-C9-C10 63°; hydrogen bond O5-H···O8 1.66 Å	0.00
2	C1-C2-C3-C4 118°; C2-C3-C4-O5 168°; C3-C4-O5-H22 179°; C4-C6-C7-O8 0°; C6-C7-C9-C10 48°; hydrogen bond O5-H···O8 1.65 Å	0.02
3	C1-C2-C3-C4 -123°; C2-C3-C4-O5 -64°; C3-C4-O5-H22 179°; C4-C6-C7-O8 -1°; C6-C7-C9-C10 44°; hydrogen bond O5-H···O8 1.64 Å	0.31
4	C1-C2-C3-C4 115°; C2-C3-C4-O5 -72°; C3-C4-O5-H22 179°; C4-C6-C7-O8 -1°; C6-C7-C9-C10 58°; hydrogen bond O5-H···O8 1.66 Å	0.90
5	C1-C2-C3-C4 5°; C2-C3-C4-O5 77°; C3-C4-O5-H22 -179°; C4-C6-C7-O8 0°; C6-C7-C9-C10 60°; hydrogen bond O5-H···O8 1.66 Å	1.06

## C=CC/C(O)=C\C(=O)Cc1ccc(N)cc1

conformer	shape	energy above the lowest (kcal/mol)
1	C1-C2-C3-C4 110°; C2-C3-C4-O5 -45°; C3-C4-O5-H22 10°; C4-C6-C7-O8 4°; C6-C7-C9-C10 73°	0.00
2	C1-C2-C3-C4 109°; C2-C3-C4-O5 -47°; C3-C4-O5-H22 10°; C4-C6-C7-O8 3°; C6-C7-C9-C10 73°	0.04
3	C1-C2-C3-C4 -16°; C2-C3-C4-O5 -61°; C3-C4-O5-H22 14°; C4-C6-C7-O8 3°; C6-C7-C9-C10 67°	1.13
4	C1-C2-C3-C4 15°; C2-C3-C4-O5 60°; C3-C4-O5-H22 -13°; C4-C6-C7-O8 -2°; C6-C7-C9-C10 66°	1.29